## Electron affinities of radicals, calculated (gas phase, 298.15 K, from a machine-learned potential, ±1.9 kJ/mol)

radical,anion,electron affinity (kJ/mol)
[O]C(=O)N1CCCO1,O=C([O-])N1CCCO1,352
[O]B(O)N1CCCO1,[O-]B(O)N1CCCO1,257